**Calculated conformers (gas phase, atoms numbered as in the SMILES, hydrogens last, ±0.004 eV)**

C=C[C@@H]1[C@@H](/N=C/c2ccnnc2/C=N/O)C[C@@H](Br)C[C@@H]1O

| conformer | shape | ΔE (eV) |
| --- | --- | --- |
| 1 | C1-C2-C3-C4 24°; C3-C4-N5-C6 -133°; N5-C6-C7-C8 -24°; N11-C12-C13-N14 163°; C13-N14-O15-H31 177°; C2 on C3 equatorial; N5 on C4 equatorial; Br18 on C17 equatorial; O21 on C20 axial | 0.000 |
| 2 | C1-C2-C3-C4 142°; C3-C4-N5-C6 -133°; N5-C6-C7-C8 -23°; N11-C12-C13-N14 162°; C13-N14-O15-H31 177°; C2 on C3 equatorial; N5 on C4 equatorial; Br18 on C17 equatorial; O21 on C20 axial | 0.028 |
| 3 | C1-C2-C3-C4 142°; C3-C4-N5-C6 -130°; N5-C6-C7-C8 2°; N11-C12-C13-N14 179°; C13-N14-O15-H31 180°; C2 on C3 equatorial; N5 on C4 equatorial; Br18 on C17 equatorial; O21 on C20 axial | 0.033 |
| 4 | C1-C2-C3-C4 11°; C3-C4-N5-C6 58°; N5-C6-C7-C8 -10°; N11-C12-C13-N14 171°; C13-N14-O15-H31 179°; C2 on C3 equatorial; N5 on C4 equatorial; Br18 on C17 equatorial; O21 on C20 axial | 0.116 |

C=C[C@@H]1[C@@H](O)C[C@@H](Br)C[C@H]1/N=C/c1ccnnc1/C=N/O

| conformer | shape | ΔE (eV) |
| --- | --- | --- |
| 1 | C1-C2-C3-C4 -107°; C3-C4-O5-H27 -48°; C9-C10-N11-C12 -125°; N11-C12-C13-C14 7°; N17-C18-C19-N20 -168°; C2 on C3 equatorial; O5 on C4 equatorial; Br8 on C7 equatorial; N11 on C10 equatorial | 0.000 |
| 2 | C1-C2-C3-C4 22°; C3-C4-O5-H27 -49°; C9-C10-N11-C12 -123°; N11-C12-C13-C14 -28°; N17-C18-C19-N20 163°; C2 on C3 equatorial; O5 on C4 equatorial; Br8 on C7 equatorial; N11 on C10 equatorial | 0.043 |
| 3 | C1-C2-C3-C4 24°; C3-C4-O5-H27 -49°; C9-C10-N11-C12 -117°; N11-C12-C13-C14 21°; N17-C18-C19-N20 -160°; C2 on C3 equatorial; O5 on C4 equatorial; Br8 on C7 equatorial; N11 on C10 equatorial | 0.052 |
| 4 | C1-C2-C3-C4 10°; C3-C4-O5-H27 173°; C9-C10-N11-C12 -112°; N11-C12-C13-C14 22°; N17-C18-C19-N20 -160°; C2 on C3 equatorial; O5 on C4 equatorial; Br8 on C7 equatorial; N11 on C10 equatorial | 0.140 |
| 5 | C1-C2-C3-C4 111°; C3-C4-O5-H27 72°; C9-C10-N11-C12 -101°; N11-C12-C13-C14 28°; N17-C18-C19-N20 -162°; C2 on C3 equatorial; O5 on C4 equatorial; Br8 on C7 equatorial; N11 on C10 equatorial | 0.142 |

C=C[C@@H]1[C@@H](O)C[C@H]1S[C@H](OCC)N(C(=O)OC)c1nn[nH]n1

| conformer | shape | ΔE (eV) |
| --- | --- | --- |
| 1 | C1-C2-C3-C4 -124°; C3-C4-O5-H28 -78°; C6-C7-S8-C9 -68°; C7-S8-C9-O10 -58°; S8-C9-O10-C11 171° | 0.000 |
| 2 | C1-C2-C3-C4 -131°; C3-C4-O5-H28 55°; C6-C7-S8-C9 50°; C7-S8-C9-O10 -165°; S8-C9-O10-C11 171°; hydrogen bond O5-H···N19 2.22 Å | 0.025 |
| 3 | C1-C2-C3-C4 119°; C3-C4-O5-H28 -175°; C6-C7-S8-C9 48°; C7-S8-C9-O10 -89°; S8-C9-O10-C11 166° | 0.035 |
| 4 | C1-C2-C3-C4 68°; C3-C4-O5-H28 -84°; C6-C7-S8-C9 -86°; C7-S8-C9-O10 30°; S8-C9-O10-C11 83° | 0.085 |
| 5 | C1-C2-C3-C4 -129°; C3-C4-O5-H28 56°; C6-C7-S8-C9 174°; C7-S8-C9-O10 -168°; S8-C9-O10-C11 81° | 0.123 |

C=C[C@@H]1[C@@H](S[C@H](OCC)N(C(=O)OC)c2nn[nH]n2)C[C@@H]1O

| conformer | shape | ΔE (eV) |
| --- | --- | --- |
| 1 | C1-C2-C3-C4 11°; C3-C4-S5-C6 -73°; C4-S5-C6-O7 -72°; S5-C6-O7-C8 -69°; C6-O7-C8-C9 172° | 0.000 |
| 2 | C1-C2-C3-C4 -135°; C3-C4-S5-C6 52°; C4-S5-C6-O7 -120°; S5-C6-O7-C8 71°; C6-O7-C8-C9 -176° | 0.005 |
| 3 | C1-C2-C3-C4 -125°; C3-C4-S5-C6 -77°; C4-S5-C6-O7 -85°; S5-C6-O7-C8 165°; C6-O7-C8-C9 -74° | 0.030 |
| 4 | C1-C2-C3-C4 15°; C3-C4-S5-C6 -81°; C4-S5-C6-O7 32°; S5-C6-O7-C8 164°; C6-O7-C8-C9 -178° | 0.115 |
| 5 | C1-C2-C3-C4 -133°; C3-C4-S5-C6 171°; C4-S5-C6-O7 -153°; S5-C6-O7-C8 76°; C6-O7-C8-C9 177° | 0.141 |